## Conformers, calculated (gas phase, atoms numbered as in the SMILES, hydrogens last, machine-learned potential, ±0.4 kJ/mol)

### COc1nnnc2c1[C@H](CS[C@H]1CC[C@@H]([P@@](C)CCl)C1)CCN2

conformer: shape, relative energy (kJ/mol)
1: C1-O2-C3-N4 3°; C8-C9-C10-S11 -71°; C9-C10-S11-C12 99°; C10-S11-C12-C13 -87°; C14-C15-P16-C17 -166°, 0.00
2: C1-O2-C3-N4 1°; C8-C9-C10-S11 175°; C9-C10-S11-C12 -66°; C10-S11-C12-C13 -172°; C14-C15-P16-C17 67°, 0.28
3: C1-O2-C3-N4 2°; C8-C9-C10-S11 171°; C9-C10-S11-C12 -93°; C10-S11-C12-C13 64°; C14-C15-P16-C17 177°, 0.34
4: C1-O2-C3-N4 1°; C8-C9-C10-S11 176°; C9-C10-S11-C12 -172°; C10-S11-C12-C13 179°; C14-C15-P16-C17 89°, 0.34
5: C1-O2-C3-N4 -5°; C8-C9-C10-S11 65°; C9-C10-S11-C12 -175°; C10-S11-C12-C13 176°; C14-C15-P16-C17 -173°, 2.77

### COc1nnncc1[C@H](O)[C@]12CCCCC[C@H]1NCCC2

1: C1-O2-C3-N4 0°; C7-C8-C9-O10 30°; C8-C9-O10-H27 -138°; C8-C9-C11-C12 -61°; hydrogen bond O10-H···N18 1.86 Å, 0.00
2: C1-O2-C3-N4 1°; C7-C8-C9-O10 -130°; C8-C9-O10-H27 -155°; C8-C9-C11-C12 -59°; C9 on C11 axial; C12 on C11 equatorial; C16 on C17 axial; hydrogen bond O10-H···N18 1.82 Å, 0.13
3: C1-O2-C3-N4 0°; C7-C8-C9-O10 -138°; C8-C9-O10-H27 150°; C8-C9-C11-C12 64°; C9 on C11 axial; C12 on C11 equatorial; C16 on C17 axial, 12.77
4: C1-O2-C3-N4 -4°; C7-C8-C9-O10 -130°; C8-C9-O10-H27 -48°; C8-C9-C11-C12 -177°; C9 on C11 axial; C12 on C11 equatorial; C16 on C17 axial, 15.43
5: C1-O2-C3-N4 1°; C7-C8-C9-O10 -126°; C8-C9-O10-H27 -164°; C8-C9-C11-C12 -53°; C9 on C11 axial; C12 on C11 equatorial; C16 on C17 axial; hydrogen bond O10-H···N18 1.79 Å, 15.63

### COc1nnncc1[C@H](O)[C@@]12CCCCC[C@H]1NCCC2

1: C1-O2-C3-N4 -1°; C7-C8-C9-O10 12°; C8-C9-O10-H27 179°; C8-C9-C11-C12 13°; C9 on C11 axial; C12 on C11 equatorial; C16 on C17 equatorial; hydrogen bond O10-H···N18 1.91 Å, 0.00
2: C1-O2-C3-N4 -1°; C7-C8-C9-O10 -129°; C8-C9-O10-H27 -53°; C8-C9-C11-C12 69°; C9 on C11 axial; C12 on C11 equatorial; C16 on C17 equatorial, 9.90
3: C1-O2-C3-N4 -1°; C7-C8-C9-O10 36°; C8-C9-O10-H27 161°; C8-C9-C11-C12 52°; C9 on C11 axial; C12 on C11 equatorial; C16 on C17 equatorial, 11.01
4: C1-O2-C3-N4 3°; C7-C8-C9-O10 32°; C8-C9-O10-H27 171°; C8-C9-C11-C12 167°; C9 on C11 axial; C12 on C11 equatorial; C16 on C17 equatorial, 12.66

### COc1nnncc1[C@H](O)[C@@]12CCCCC[C@@H]1NCCC2

1: C1-O2-C3-N4 1°; C7-C8-C9-O10 -139°; C8-C9-O10-H27 -47°; C8-C9-C11-C12 60°; C9 on C11 axial; C12 on C11 equatorial; C16 on C17 axial, 0.00
2: C1-O2-C3-N4 -1°; C7-C8-C9-O10 30°; C8-C9-O10-H27 151°; C8-C9-C11-C12 48°; C9 on C11 axial; C12 on C11 equatorial; C16 on C17 axial, 7.61
3: C1-O2-C3-N4 0°; C7-C8-C9-O10 -136°; C8-C9-O10-H27 -46°; C8-C9-C11-C12 -172°; C9 on C11 axial; C12 on C11 equatorial; C16 on C17 axial, 9.02
4: C1-O2-C3-N4 1°; C7-C8-C9-O10 34°; C8-C9-O10-H27 66°; C8-C9-C11-C12 57°, 11.77
5: C1-O2-C3-N4 -1°; C7-C8-C9-O10 -134°; C8-C9-O10-H27 -51°; C8-C9-C11-C12 -63°, 20.53

### COc1nnnn1C(C)=O

1: C1-O2-C3-N4 0°; N6-N7-C8-C9 0°, 0.00
2: C1-O2-C3-N4 0°; N6-N7-C8-C9 -179°, 12.58

### COc1nnoc1C(=O)c1nncn1CCc1cccnc1

1: C1-O2-C3-N4 -10°; O6-C7-C8-O9 10°; C7-C8-C10-N11 41°; C13-N14-C15-C16 -88°; N14-C15-C16-C17 -65°, 0.00
2: C1-O2-C3-N4 20°; O6-C7-C8-O9 179°; C7-C8-C10-N11 38°; C13-N14-C15-C16 -82°; N14-C15-C16-C17 -56°, 4.87
3: C1-O2-C3-N4 -7°; O6-C7-C8-O9 -17°; C7-C8-C10-N11 -28°; C13-N14-C15-C16 84°; N14-C15-C16-C17 61°, 8.29
4: C1-O2-C3-N4 -9°; O6-C7-C8-O9 -23°; C7-C8-C10-N11 -23°; C13-N14-C15-C16 -91°; N14-C15-C16-C17 59°, 9.86
5: C1-O2-C3-N4 -12°; O6-C7-C8-O9 -25°; C7-C8-C10-N11 -20°; C13-N14-C15-C16 -92°; N14-C15-C16-C17 -178°, 15.95